## Calculated torsional energies (isolated molecules, the rest relaxed at each angle, atoms numbered as in the SMILES, hydrogens last, machine-learned potential, ±0.4 kJ/mol)

### O=C[C@@H]1C=CC=CC1=O

O1-C2-C3-C4 angle (degrees): relative energy (kJ/mol)
-150: 13
-120: 12
-90: 7
-60: 4
-30: 1
0: 1
30: 8
60: 16
90: 15
120: 13
150: 16
180: 18

### C=Cc1ccco1

C1-C2-C3-C4 angle (degrees): relative energy (kJ/mol)
-150: 5
-120: 19
-90: 25
-60: 15
-30: 7
0: 5
30: 7
60: 15
90: 25
120: 19
150: 5
180: 0

### COC(=O)C(C)=S

C1-O2-C3-O4 angle (degrees): relative energy (kJ/mol)
-150: 33
-120: 45
-90: 48
-60: 34
-30: 11
0: 0
30: 11
60: 34
90: 48
120: 45
150: 33
180: 28

### N#Cc1ccc(C2=NCCO2)cc1

C5-C6-C7-N8 angle (degrees): relative energy (kJ/mol)
-150: 4
-120: 16
-90: 25
-60: 17
-30: 5
0: 0
30: 5
60: 17
90: 25
120: 16
150: 4
180: 0